Calculated conformers (gas phase, atoms numbered as in the SMILES, hydrogens last, ±0.4 kJ/mol)

**CCO/C=C\NC(C)=O**

conformer: shape | energy above the lowest (kJ/mol)
1: C1-C2-O3-C4 180°; C2-O3-C4-C5 -173°; C4-C5-N6-C7 179°; C5-N6-C7-C8 -179° | 0.0
2: C1-C2-O3-C4 74°; C2-O3-C4-C5 -158°; C4-C5-N6-C7 179°; C5-N6-C7-C8 180° | 1.0
3: C1-C2-O3-C4 179°; C2-O3-C4-C5 -167°; C4-C5-N6-C7 178°; C5-N6-C7-C8 0° | 8.2
4: C1-C2-O3-C4 73°; C2-O3-C4-C5 -156°; C4-C5-N6-C7 178°; C5-N6-C7-C8 0° | 9.3
5: C1-C2-O3-C4 75°; C2-O3-C4-C5 -161°; C4-C5-N6-C7 -180°; C5-N6-C7-C8 1° | 9.4

**C[C@@H](N)C(=O)NCF**

1: C1-C2-N3-H13 -41°; C1-C2-C4-O5 78°; C2-C4-N6-C7 -176°; C4-N6-C7-F8 94° | 0.0
2: C1-C2-N3-H13 -40°; C1-C2-C4-O5 75°; C2-C4-N6-C7 170°; C4-N6-C7-F8 -90° | 0.1
3: C1-C2-N3-H13 38°; C1-C2-C4-O5 40°; C2-C4-N6-C7 -172°; C4-N6-C7-F8 91° | 1.8
4: C1-C2-N3-H13 74°; C1-C2-C4-O5 -95°; C2-C4-N6-C7 15°; C4-N6-C7-F8 76° | 16.1
5: C1-C2-N3-H13 58°; C1-C2-C4-O5 -17°; C2-C4-N6-C7 -7°; C4-N6-C7-F8 -80° | 17.2

**C=C[C@@H]1Cc2ocnc2[C@H](C)[C@H]1O**

1: C1-C2-C3-C4 -129°; C10-C12-O13-H26 169° | 0.0
2: C1-C2-C3-C4 97°; C10-C12-O13-H26 171° | 7.2
3: C1-C2-C3-C4 10°; C10-C12-O13-H26 -165° | 7.5
4: C1-C2-C3-C4 -109°; C10-C12-O13-H26 -58° | 8.9

**OB(O)c1nc(/N=N\c2cnc[nH]2)ns1**

1: H16-O1-B2-O3 180°; O1-B2-O3-H17 0°; O1-B2-C4-N5 1°; N5-C6-N7-N8 85°; N7-N8-C9-C10 6° | 0.0
2: H16-O1-B2-O3 -1°; O1-B2-O3-H17 180°; O1-B2-C4-N5 -179°; N5-C6-N7-N8 -136°; N7-N8-C9-C10 165°; hydrogen bond N13-H···N14 1.97 Å | 2.8
3: H16-O1-B2-O3 -1°; O1-B2-O3-H17 0°; O1-B2-C4-N5 180°; N5-C6-N7-N8 86°; N7-N8-C9-C10 6° | 26.7

**O=Cc1ccc2c(CO)c[nH]c2c1**

1: O1-C2-C3-C4 -179°; C6-C7-C8-O9 61°; C7-C8-O9-H19 50° | 0.0
2: O1-C2-C3-C4 -180°; C6-C7-C8-O9 180°; C7-C8-O9-H19 178° | 5.1
3: O1-C2-C3-C4 180°; C6-C7-C8-O9 -123°; C7-C8-O9-H19 50° | 5.7
4: O1-C2-C3-C4 0°; C6-C7-C8-O9 179°; C7-C8-O9-H19 179° | 5.8

**CC(=O)OCC(=O)N(C)Cc1ccc(N)cc1**

1: C1-C2-O4-C5 -171°; C2-O4-C5-C6 71°; O4-C5-C6-O7 8°; C5-C6-N8-C9 176°; C6-N8-C10-C11 97° | 0.0
2: C1-C2-O4-C5 172°; C2-O4-C5-C6 -70°; O4-C5-C6-O7 -8°; C5-C6-N8-C9 -8°; C6-N8-C10-C11 100° | 1.0
3: C1-C2-O4-C5 179°; C2-O4-C5-C6 129°; O4-C5-C6-O7 120°; C5-C6-N8-C9 178°; C6-N8-C10-C11 104° | 1.8
4: C1-C2-O4-C5 -171°; C2-O4-C5-C6 73°; O4-C5-C6-O7 5°; C5-C6-N8-C9 -4°; C6-N8-C10-C11 103° | 3.7
5: C1-C2-O4-C5 -169°; C2-O4-C5-C6 74°; O4-C5-C6-O7 1°; C5-C6-N8-C9 -11°; C6-N8-C10-C11 95° | 4.1